Conformers, calculated (gas phase, atoms numbered as in the SMILES, hydrogens last, from a machine-learned potential, ±0.4 kJ/mol)

C=CN(C)[C@@]1(/N=C\c2ccc(CO)nc2)CCON[C@H](OC)C1

conformer  shape                                                                                                                           relative energy (kJ/mol)
1          C1-C2-N3-C4 6°; C2-N3-C5-N6 144°; N3-C5-N6-C7 -24°; N6-C7-C8-C9 -47°; C10-C11-C12-O13 179°; hydrogen bond O13-H···N14 1.98 Å    0.00
2          C1-C2-N3-C4 9°; C2-N3-C5-N6 48°; N3-C5-N6-C7 73°; N6-C7-C8-C9 141°; C10-C11-C12-O13 -174°; hydrogen bond O13-H···N14 1.99 Å     4.45
3          C1-C2-N3-C4 -8°; C2-N3-C5-N6 -59°; N3-C5-N6-C7 -26°; N6-C7-C8-C9 140°; C10-C11-C12-O13 -179°; hydrogen bond O13-H···N14 1.98 Å  6.36
4          C1-C2-N3-C4 -8°; C2-N3-C5-N6 -59°; N3-C5-N6-C7 -27°; N6-C7-C8-C9 142°; C10-C11-C12-O13 -1°                                      14.11
5          C1-C2-N3-C4 4°; C2-N3-C5-N6 -61°; N3-C5-N6-C7 -164°; N6-C7-C8-C9 112°; C10-C11-C12-O13 -178°; hydrogen bond O13-H···N14 1.99 Å  20.07

FC(F)(F)C[C@@H](Cl)OC(F)(F)F

conformer  shape                                                                     relative energy (kJ/mol)
1          F1-C2-C5-C6 -54°; C2-C5-C6-Cl7 168°; C5-C6-O8-C9 145°; C6-O8-C9-F10 57°   0.00
2          F1-C2-C5-C6 48°; C2-C5-C6-Cl7 70°; C5-C6-O8-C9 146°; C6-O8-C9-F10 179°    3.87
3          F1-C2-C5-C6 -61°; C2-C5-C6-Cl7 -67°; C5-C6-O8-C9 142°; C6-O8-C9-F10 -64°  12.43
4          F1-C2-C5-C6 50°; C2-C5-C6-Cl7 72°; C5-C6-O8-C9 -44°; C6-O8-C9-F10 -41°    15.02
5          F1-C2-C5-C6 -62°; C2-C5-C6-Cl7 158°; C5-C6-O8-C9 -49°; C6-O8-C9-F10 78°   16.12

O=C(O)C#Cc1ncnc(C(F)F)n1

conformer  shape                                    relative energy (kJ/mol)
1          O1-C2-O3-H15 0°; N9-C10-C11-F12 -61°     0.00
2          O1-C2-O3-H15 0°; N9-C10-C11-F12 122°     0.51
3          O1-C2-O3-H15 180°; N9-C10-C11-F12 -64°   13.38
4          O1-C2-O3-H15 -179°; N9-C10-C11-F12 123°  13.49
5          O1-C2-O3-H15 -180°; N9-C10-C11-F12 -57°  13.75